Calculated positions (Å), displacements from the relaxed shape (Å), forces (eV/Å, ±0.009) and work on the way back, half of force times distance (eV), a distorted molecule. Atoms in the order of the SMILES, hydrogens last

C=CO[C@@H](F)/C=C\[SiH3]:

atom x y z dx dy dz Fx Fy Fz work
C1 1.380 2.415 0.771 0.004 0.024 -0.022 -0.016 -2.111 3.037 0.059
C2 1.100 1.109 1.124 0.008 -0.020 0.026 0.625 3.748 -1.860 0.059
O3 0.668 0.189 0.255 0.021 0.034 0.014 -0.645 -1.605 -0.612 0.038
C4 0.192 0.569 -0.993 0.011 0.008 0.001 -0.376 0.427 0.522 0.000
F5 1.247 0.865 -1.813 0.001 -0.017 0.004 0.228 0.145 -0.239 0.002
C6 -0.605 -0.529 -1.619 -0.016 0.023 0.005 -0.492 -2.012 1.914 0.014
C7 -1.135 -1.616 -0.943 -0.027 -0.024 0.022 1.521 2.975 -0.384 0.060
Si8 -1.088 -1.962 0.886 -0.034 -0.004 0.017 1.054 0.099 -0.013 0.018
H9 1.287 2.805 -0.191 -0.037 0.025 0.019 -0.076 0.368 -1.294 0.006
H10 1.732 3.074 1.581 0.033 0.028 -0.004 -0.272 -0.386 -0.587 0.009
H11 1.218 0.723 2.093 0.023 -0.002 -0.001 0.151 -0.394 0.973 -0.002
H12 -0.399 1.493 -0.868 0.007 0.016 0.023 0.174 -0.176 -0.168 0.003
H13 -0.709 -0.462 -2.677 0.004 -0.020 0.018 -0.098 0.185 -0.612 0.008
H14 -1.659 -2.271 -1.566 -0.011 0.038 0.010 -0.757 -1.075 -0.812 0.020
H15 0.276 -2.394 1.339 0.007 0.024 0.014 -0.427 0.108 -0.129 0.001
H16 -1.987 -3.074 1.094 0.026 -0.012 0.009 -0.451 -0.417 0.163 0.003
H17 -1.507 -0.809 1.684 -0.008 0.003 0.002 -0.140 0.121 0.099 -0.001

Sum of the work: 0.298 eV. Energy above the relaxed shape: 0.300 eV